Calculated geometry (gas phase, Å, at the energy minimum)

**Cc1nnc(C#N)c([N+](=O)[O-])n1, C5H3N5O2**

15
Cc1nnc(C#N)c([N+](=O)[O-])n1
H -3.12 -0.92 1.13
N -1.00 0.37 1.45
N 0.19 0.92 1.62
N 1.78 -0.11 -1.57
C 2.38 1.41 0.90
C 0.80 0.06 -0.49
N 3.42 1.87 1.11
N -0.36 -0.52 -0.66
C -2.59 -0.93 0.18
C 1.11 0.80 0.66
H -3.17 -0.35 -0.54
O 1.92 -1.23 -2.02
H -2.51 -1.94 -0.20
C -1.24 -0.33 0.34
O 2.37 0.90 -1.91

Rotational constants (GHz): 1.481, 0.857, 0.569

**Cc1nnc(C#N)s1, C4H3N3S**

11
Cc1nnc(C#N)s1
C 0.65 -0.26 2.99
S -0.08 1.07 0.69
C -0.51 0.49 -2.05
H 0.19 1.24 -2.40
H -0.48 -0.37 -2.72
C 0.38 -0.32 1.60
N 0.86 -0.16 4.13
H -1.51 0.92 -2.06
N 0.46 -1.42 0.90
N 0.16 -1.22 -0.41
C -0.14 0.02 -0.68

Rotational constants (GHz): 5.286, 1.208, 0.989

**Cc1nnc(C(=O)N[C@@H]2CCC[C@@H](C(F)(F)F)OC2)o1, C11H14F3N3O3**

34
Cc1nnc(C(=O)N[C@@H]2CCC[C@@H](C(F)(F)F)OC2)o1
O 0.56 -0.52 -2.62
C -1.77 -0.90 -3.29
C -0.39 -1.49 -2.99
F 1.32 -2.84 -3.89
H 3.30 1.56 5.94
H -1.93 -1.03 -0.58
H 0.75 -1.40 -0.76
N 0.51 0.37 4.98
H 1.89 1.33 7.00
H -2.50 -1.71 -3.23
C 0.17 -2.22 -4.19
F -0.69 -3.16 -4.61
H -2.43 0.61 -0.24
O 1.72 1.70 3.70
H -1.79 -0.53 -4.31
F 0.41 -1.40 -5.21
H -3.22 0.39 -2.41
H 2.13 2.87 6.14
C -2.15 0.23 -2.34
C 0.83 1.00 2.96
H -0.65 -0.22 1.47
C -0.34 0.44 -0.55
C 0.74 -0.41 -1.22
C -1.77 0.01 -0.87
H -0.47 -2.25 -2.20
H -0.21 1.48 -0.88
H 1.70 0.06 -1.06
N -0.13 0.42 0.88
H -1.68 1.16 -2.68
O 1.51 2.00 0.92
C 0.79 1.20 1.48
N 0.10 0.21 3.66
C 1.45 1.25 4.95
C 2.24 1.79 6.08

Rotational constants (GHz): 0.971, 0.114, 0.111